Calculated enthalpies of homolysis (gas phase, 298.15 K, from a machine-learned potential, ±0.5 kcal/mol):

CC(C)(C)c1cccc2cc(Cl)[nH]c12:

bond: radicals formed | enthalpy of homolysis (kcal/mol)
- C-H: CC(C)(C)c1cccc2[c]c(Cl)[nH]c12 + hydrogen atom ([H]) | 121.2
- C-H: CC(C)(C)c1cc[c]c2cc(Cl)[nH]c12 + hydrogen atom ([H]) | 113.6
- C-H: CC(C)(C)c1c[c]cc2cc(Cl)[nH]c12 + hydrogen atom ([H]) | 112.9
- C-H: CC(C)(C)c1[c]ccc2cc(Cl)[nH]c12 + hydrogen atom ([H]) | 111.3
- C-Cl: CC(C)(C)c1cccc2c[c][nH]c12 + chlorine atom ([Cl]) | 101.6
- C-H: [CH2]C(C)(C)c1cccc2cc(Cl)[nH]c12 + hydrogen atom ([H]) | 100.1
- C-C: tert-butyl radical (C[C](C)C) + Clc1cc2ccc[c]c2[nH]1 | 98.8
- N-H: CC(C)(C)c1cccc2c1[N]C(Cl)=C2 + hydrogen atom ([H]) | 87.7
- C-C: methyl radical ([CH3]) + C[C](C)c1cccc2cc(Cl)[nH]c12 | 75.5

CC(=O)CCN=Cc1cccs1:

- C-H: CC(=O)CCN=Cc1cc[c]s1 + hydrogen atom ([H]) | 117.2
- C-H: CC(=O)CCN=Cc1[c]ccs1 + hydrogen atom ([H]) | 115.8
- C-H: CC(=O)CCN=Cc1c[c]cs1 + hydrogen atom ([H]) | 115.5
- C-C: [CH]=NCCC(C)=O + [c]1cccs1 | 113.0
- C-H: CC(=O)CCN=[C]c1cccs1 + hydrogen atom ([H]) | 98.5
- C-H: [CH2]C(=O)CCN=Cc1cccs1 + hydrogen atom ([H]) | 96.4
- C-H: CC(=O)[CH]CN=Cc1cccs1 + hydrogen atom ([H]) | 93.8
- C-C: acetyl radical (C[C]=O) + [CH2]CN=Cc1cccs1 | 85.4
- C-C: methyl radical ([CH3]) + O=[C]CCN=Cc1cccs1 | 85.2
- C-H: CC(=O)C[CH]N=Cc1cccs1 + hydrogen atom ([H]) | 81.3
- C-N: [CH2]CC(C)=O + [N]=Cc1cccs1 | 79.4
- C-C: [CH2]C(C)=O + [CH2]N=Cc1cccs1 | 68.3

NC(CF)CCl:

- C-F: [CH2]C(N)CCl + fluorine atom ([F]) | 112.5
- N-H: [NH]C(CF)CCl + hydrogen atom ([H]) | 101.6
- C-H: NC([CH]F)CCl + hydrogen atom ([H]) | 100.1
- C-H: NC([CH]Cl)CF + hydrogen atom ([H]) | 98.5
- C-H: N[C](CF)CCl + hydrogen atom ([H]) | 88.9
- C-N: amino radical ([NH2]) + FC[CH]CCl | 86.8
- C-Cl: [CH2]C(N)CF + chlorine atom ([Cl]) | 84.8
- C-C: N[CH]CCl + [CH2]F | 82.3
- C-C: N[CH]CF + [CH2]Cl | 80.7